# Acidities, calculated (isolated molecules, 298.15 K, ±1.8 kJ/mol)

## NC(=O)C1C2CC21

| ion formed | atom | deprotonation enthalpy (kJ/mol) |
| --- | --- | --- |
| [NH-]C(=O)C1C2CC21 | N | 1499 |
| NC(=O)[C-]1C2CC12 | C | 1607 |

## NC1C2CC12

| ion formed | atom | deprotonation enthalpy (kJ/mol) |
| --- | --- | --- |
| [NH-]C1C2CC12 | N | 1625 |